# Heats of reaction (calculated, gas phase, 298.15 K, ±0.6 kcal/mol)

| reaction | type | ΔH (kcal/mol) |
| --- | --- | --- |
| C1CSC2OCCC2C1 + OO → O=S1CCCC2CCOC21 + O | oxidation of the sulfur atom with hydrogen peroxide | -50.7 |
| C1CSC2OCNC2C1 + ClCl → ClC1CCC2NCOC2S1 + Cl | chlorination of a saturated carbon | -29.8 |
| C1CSC2SCCC2C1 + OO → O=S1CCC2CCCSC21 + O | oxidation of the sulfur atom with hydrogen peroxide | -51.0 |